Vibrations of O=C(N[C@@H]1CCCNC1)c1ccsn1, C9H13N3OS, calculated (isolated molecules, harmonic)

Harmonic vibrations (cm^-1): 28, 42, 66, 75, 150, 181, 224, 250, 285, 350, 377, 423, 450, 460, 486, 498, 527, 600, 623, 664, 752, 771, 791, 810, 837, 859, 869, 889, 892, 922, 948, 969, 989, 1010, 1073, 1076, 1119, 1135, 1161, 1178, 1188, 1199, 1245, 1276, 1305, 1307, 1326, 1342, 1373, 1382, 1384, 1402, 1429, 1447, 1484, 1489, 1496, 1503, 1514, 1525, 1574, 1737, 2926, 2929, 3006, 3045, 3073, 3085, 3088, 3097, 3104, 3244, 3261, 3550, 3609
Zero-point energy: 6.060 eV
Entropy at 298.15 K (vibrations below 60 cm^-1 counted as 60): 470.8 J/(mol K)
Rotational constants (GHz): 1.818, 0.255, 0.238